**Bond lengths and angles of CN1CCC[C@H]1C(=O)Oc1cnn[nH]1, calculated (gas phase, atoms numbered as in the SMILES, hydrogens last)**

| bond | length (Å) |
| --- | --- |
| C1-N2 | 1.449 |
| N2-C3 | 1.456 |
| C3-C4 | 1.524 |
| C4-C5 | 1.543 |
| C5-C6 | 1.545 |
| C6-C7 | 1.504 |
| C7=O8 | 1.198 |
| C7-O9 | 1.366 |
| O9-C10 | 1.361 |
| C10:C11 | 1.368 |
| C11:N12 | 1.360 |
| N12:N13 | 1.301 |
| N13:N14 | 1.346 |
| C6-N2 | 1.444 |
| N14:C10 | 1.347 |

| angle | value (degrees) |
| --- | --- |
| C1-N2-C3 | 113.3 |
| C1-N2-C6 | 113.6 |
| C3-N2-C6 | 103.9 |
| N2-C3-C4 | 103.2 |
| C3-C4-C5 | 103.9 |
| C4-C5-C6 | 103.8 |
| C5-C6-C7 | 111.6 |
| C5-C6-N2 | 104.5 |
| C7-C6-N2 | 112.5 |
| C6-C7-O8 | 127.6 |
| C6-C7-O9 | 108.6 |
| O8-C7-O9 | 123.7 |
| C7-O9-C10 | 120.6 |
| O9-C10-C11 | 127.5 |